Conformers, calculated (isolated molecules, atoms numbered as in the SMILES, hydrogens last, machine-learned potential, ±0.1 kcal/mol)

O/N=C/n1nnc(COC(F)(F)F)n1

{"conformer": "1", "shape": "H15-O1-N2-C3 -179°; N2-C3-N4-N5 -180°; N6-C7-C8-O9 88°; C7-C8-O9-C10 178°; C8-O9-C10-F11 180°", "relative_energy_kcal_per_mol": 0.00}
{"conformer": "2", "shape": "H15-O1-N2-C3 -180°; N2-C3-N4-N5 179°; N6-C7-C8-O9 65°; C7-C8-O9-C10 76°; C8-O9-C10-F11 -66°", "relative_energy_kcal_per_mol": 0.49}
{"conformer": "3", "shape": "H15-O1-N2-C3 180°; N2-C3-N4-N5 -179°; N6-C7-C8-O9 -112°; C7-C8-O9-C10 81°; C8-O9-C10-F11 177°", "relative_energy_kcal_per_mol": 0.59}
{"conformer": "4", "shape": "H15-O1-N2-C3 180°; N2-C3-N4-N5 4°; N6-C7-C8-O9 91°; C7-C8-O9-C10 -179°; C8-O9-C10-F11 60°", "relative_energy_kcal_per_mol": 0.79}
{"conformer": "5", "shape": "H15-O1-N2-C3 180°; N2-C3-N4-N5 2°; N6-C7-C8-O9 118°; C7-C8-O9-C10 -81°; C8-O9-C10-F11 62°", "relative_energy_kcal_per_mol": 1.33}

O/N=C/n1nnc(/N=C/[C@@H]2CSC[C@H]3CCCC[C@@H]32)n1

{"conformer": "1", "shape": "H21-O1-N2-C3 180°; N2-C3-N4-N5 -180°; N6-C7-N8-C9 149°; N8-C9-C10-C11 5°", "relative_energy_kcal_per_mol": 0.00}
{"conformer": "2", "shape": "H21-O1-N2-C3 -180°; N2-C3-N4-N5 -177°; N6-C7-N8-C9 26°; N8-C9-C10-C11 -123°", "relative_energy_kcal_per_mol": 0.38}
{"conformer": "3", "shape": "H21-O1-N2-C3 180°; N2-C3-N4-N5 -180°; N6-C7-N8-C9 31°; N8-C9-C10-C11 -130°", "relative_energy_kcal_per_mol": 0.93}
{"conformer": "4", "shape": "H21-O1-N2-C3 -180°; N2-C3-N4-N5 178°; N6-C7-N8-C9 -25°; N8-C9-C10-C11 -145°", "relative_energy_kcal_per_mol": 1.23}
{"conformer": "5", "shape": "H21-O1-N2-C3 -180°; N2-C3-N4-N5 -180°; N6-C7-N8-C9 -22°; N8-C9-C10-C11 -26°", "relative_energy_kcal_per_mol": 1.64}

O/N=C\n1nnc(/N=C/[C@@H]2CSC[C@@H]3CCCC[C@@H]32)n1

{"conformer": "1", "shape": "H21-O1-N2-C3 0°; N2-C3-N4-N5 0°; N6-C7-N8-C9 -11°; N8-C9-C10-C11 -123°; hydrogen bond O1-H···N5 1.83 Å", "relative_energy_kcal_per_mol": 0.00}
{"conformer": "2", "shape": "H21-O1-N2-C3 180°; N2-C3-N4-N5 2°; N6-C7-N8-C9 21°; N8-C9-C10-C11 4°", "relative_energy_kcal_per_mol": 0.40}
{"conformer": "3", "shape": "H21-O1-N2-C3 0°; N2-C3-N4-N5 -180°; N6-C7-N8-C9 -12°; N8-C9-C10-C11 6°; hydrogen bond O1-H···N20 1.84 Å", "relative_energy_kcal_per_mol": 0.52}
{"conformer": "4", "shape": "H21-O1-N2-C3 -180°; N2-C3-N4-N5 -179°; N6-C7-N8-C9 150°; N8-C9-C10-C11 2°", "relative_energy_kcal_per_mol": 0.61}
{"conformer": "5", "shape": "H21-O1-N2-C3 180°; N2-C3-N4-N5 -1°; N6-C7-N8-C9 29°; N8-C9-C10-C11 -119°", "relative_energy_kcal_per_mol": 1.00}